Bond dissociation enthalpies of C[Si](C)(C)c1cccc(OP(=O)(O)O)c1, computed (isolated molecules, 298.15 K, ±0.03 eV)

bond: radicals formed | bond dissociation enthalpy (eV)
C-Si: methyl radical, [CH3] + C[Si](C)c1cccc(OP(=O)(O)O)c1 | 3.967
C-Si: C[Si](C)C + O=P(O)(O)Oc1c[c]ccc1 | 4.496
C-O: C[Si](C)(C)c1c[c]ccc1 + [O]P(=O)(O)O | 4.620
O-P: C[Si](C)(C)c1cccc([O])c1 + O=[P](O)O | 3.965
O-P: C[Si](C)(C)c1cccc(O[P](=O)O)c1 + hydroxyl radical, [OH] | 5.339
C-H: [CH2][Si](C)(C)c1cccc(OP(=O)(O)O)c1 + hydrogen atom, [H] | 4.399
C-H: C[Si](C)(C)c1[c]ccc(OP(=O)(O)O)c1 + hydrogen atom, [H] | 4.834
C-H: C[Si](C)(C)c1c[c]cc(OP(=O)(O)O)c1 + hydrogen atom, [H] | 4.872
C-H: C[Si](C)(C)c1cc[c]c(OP(=O)(O)O)c1 + hydrogen atom, [H] | 4.984
O-H: C[Si](C)(C)c1cccc(OP([O])(=O)O)c1 + hydrogen atom, [H] | 4.987
C-H: C[Si](C)(C)c1[c]c(OP(=O)(O)O)ccc1 + hydrogen atom, [H] | 4.872